Tautomeric equilibria (computed, gas phase, 298.15 K, ±0.4 kcal/mol)

tautomer A	tautomer B	ΔH (A to B) (kcal/mol)	ΔG (A to B) (kcal/mol)
O=C(C=CCO)C1CCC1	OCC=CC(O)=C1CCC1	9.2	8.1
CC(=O)NC1CC(C=O)C(=O)O1	CC(O)=NC1CC(C=O)C(=O)O1	12.0	12.4
CC(=O)NC1CC(C=O)C(=O)O1	CC(O)=NC1CC(=CO)C(=O)O1	11.1	12.4
CC(=O)NC1CC(C=O)C(=O)O1	C=C(O)NC1CC(C=O)=C(O)O1	31.5	32.8
CC(=O)NC1CC(C=O)C(=O)O1	CC(O)=NC1CC(C=O)=C(O)O1	20.6	21.9
CCOC(=O)NCOC	CCOC(O)=NCOC	18.0	18.4
CCOc1cnn[nH]1	CCOc1c[nH]nn1	-1.6	-1.7
CCOc1cnn[nH]1	CCOc1cn[nH]n1	-5.9	-5.9
C#CC(=O)C(=O)CN	C#CC(O)C(=O)C=N	5.2	5.9
C#CC(=O)C(=O)CN	C#CC(=O)C(O)=CN	-9.5	-8.3
C#CC(=O)C(=O)CN	C#CC(O)=C(O)C=N	-2.3	-0.7
C#CC(=O)C(=O)CN	C#CC(=O)C(O)C=N	2.9	4.0
C#CCC(=O)N(C)CCO	C#CC=C(O)N(C)CCO	15.2	15.4
CC(=O)c1cccc(OCO)c1	C=C(O)c1cccc(OCO)c1	12.3	12.7